Calculated acidities (isolated molecules, 298.15 K, from a machine-learned potential, ±0.6 kcal/mol)

C#Cc1nc(Cc2ccccc2)cs1

| ion formed | atom | deprotonation enthalpy (kcal/mol) |
| --- | --- | --- |
| [C-]#Cc1nc(Cc2ccccc2)cs1 | C | 361.3 |

OCCC#Cc1nnnc(O)c1NO

| ion formed | atom | deprotonation enthalpy (kcal/mol) |
| --- | --- | --- |
| [O-]c1nnnc(C#CCCO)c1NO | O | 320.4 |
| [O-]Nc1c(O)nnnc1C#CCCO | O | 325.2 |
| OCCC#Cc1nnnc(O)c1[N-]O | N | 329.9 |